Calculated tautomeric equilibria (isolated molecules, 298.15 K, from a machine-learned potential, ±1.9 kJ/mol)

| tautomer A | tautomer B | ΔH (A to B) (kJ/mol) | ΔG (A to B) (kJ/mol) |
| --- | --- | --- | --- |
| Nc1ccnc(C(=O)O)n1 | N=c1ccnc(C(=O)O)[nH]1 | 38 | 40 |
| Nc1ccnc(C(=O)O)n1 | N=c1cc[nH]c(C(=O)O)n1 | 51 | 52 |
| Nc1ccnc(C(F)(F)F)n1 | N=c1cc[nH]c(C(F)(F)F)n1 | 76 | 76 |
| Nc1ccnc(C(F)(F)F)n1 | N=c1ccnc(C(F)(F)F)[nH]1 | 60 | 61 |
| Nc1ccnc(C=O)n1 | N=c1cc[nH]c(C=O)n1 | 54 | 55 |
| Nc1ccnc(C=O)n1 | N=c1ccnc(C=O)[nH]1 | 38 | 40 |
| Nc1ccnc(CO)n1 | N=c1ccnc(CO)[nH]1 | 57 | 57 |
| Nc1ccnc(CO)n1 | N=c1cc[nH]c(CO)n1 | 74 | 71 |
| Nc1ccnc(Cc2ccccc2)n1 | N=C1C=CNC(=Cc2ccccc2)N1 | 94 | 93 |
| Nc1ccnc(Cc2ccccc2)n1 | N=c1ccnc(Cc2ccccc2)[nH]1 | 47 | 47 |
| Nc1ccnc(Cc2ccccc2)n1 | NC1=NC(=Cc2ccccc2)NC=C1 | 76 | 76 |
| Nc1ccnc(Cc2ccccc2)n1 | N=c1cc[nH]c(Cc2ccccc2)n1 | 65 | 64 |
| Nc1ccnc(F)n1 | N=c1cc[nH]c(F)n1 | 95 | 93 |
| Nc1ccnc(F)n1 | N=c1ccnc(F)[nH]1 | 63 | 64 |
| Nc1nccc(-c2ccccc2)n1 | N=c1nccc(-c2ccccc2)[nH]1 | 74 | 73 |
| Nc1nccc(-c2ccccc2)n1 | N=c1nc(-c2ccccc2)cc[nH]1 | 72 | 71 |
| Nc1nccc(Br)n1 | N=c1nc(Br)cc[nH]1 | 69 | 68 |
| Nc1nccc(Br)n1 | N=c1nccc(Br)[nH]1 | 84 | 83 |